Computed enthalpies of isomers (gas phase, 298.15 K, ±1.7 kJ/mol)

**C10H20N2OS**

| isomer | enthalpy above the lowest of these (kJ/mol) |
| --- | --- |
| CS[C@@]1(O[C@H]2CCNCN2)C[C@@H](C)C1 | 3.6 |
| CS[C@@]1(O[C@H]2CCNCN2)C[C@H](C)C1 | 0.0 |

**C9H14**

| isomer | enthalpy above the lowest of these (kJ/mol) |
| --- | --- |
| C#CC[C@H]1CC[C@@H]1CC | 166.5 |
| CC=C(C1CC1)C1CC1 | 159.5 |
| C/C(=C\C1CC1)C1CC1 | 151.6 |
| C=C(C1CCC1)C1CC1 | 150.5 |
| C=CC/C(=C\C)C1CC1 | 132.2 |
| C=C/C(=C/CC)C1CC1 | 119.6 |
| C1C[C@H]2[C@@H](C1)[C@@H]2C1CC1 | 96.4 |
| C=CC[C@H]1[C@@H]2CCC[C@H]12 | 69.1 |
| C=C(C)[C@@H]1[C@H]2CCC[C@H]21 | 54.4 |
| C=CC1=CCC[C@H]1CC | 17.4 |
| C=C(C)C1=CCC[C@H]1C | 4.5 |
| CCC1=C[C@H]2CC[C@@H]1C2 | 0.0 |

**C9H11F**

| isomer | enthalpy above the lowest of these (kJ/mol) |
| --- | --- |
| CC#C[C@H]1C[C@H]1/C=C/CF | 308.2 |
| CCc1cccc(CF)c1 | 11.4 |
| CCc1ccc(CF)cc1 | 10.7 |
| CC[C@H](F)c1ccccc1 | 0.0 |